Computed conformers (isolated molecules, atoms numbered as in the SMILES, hydrogens last, ±0.1 kcal/mol):

O=C(NC1CC1)N[C@H]1CCC[C@H]1Sc1cc(Cl)cc2c1SCC2:

| conformer | shape | energy above the lowest (kcal/mol) |
| --- | --- | --- |
| 1 | O1-C2-N3-C4 159°; C2-N3-C4-C5 148°; O1-C2-N7-C8 -11°; C2-N7-C8-C9 76°; C11-C12-S13-C14 175° | 0.00 |
| 2 | O1-C2-N3-C4 -163°; C2-N3-C4-C5 -148°; O1-C2-N7-C8 -14°; C2-N7-C8-C9 124°; C11-C12-S13-C14 157° | 0.05 |
| 3 | O1-C2-N3-C4 -169°; C2-N3-C4-C5 -147°; O1-C2-N7-C8 -16°; C2-N7-C8-C9 176°; C11-C12-S13-C14 -69° | 0.40 |
| 4 | O1-C2-N3-C4 -170°; C2-N3-C4-C5 -78°; O1-C2-N7-C8 -15°; C2-N7-C8-C9 168°; C11-C12-S13-C14 -52° | 0.67 |

FC(F)CO/C=C/c1ccc(C(F)(F)F)cc1:

| conformer | shape | energy above the lowest (kcal/mol) |
| --- | --- | --- |
| 1 | F1-C2-C4-O5 -69°; C2-C4-O5-C6 177°; C4-O5-C6-C7 2°; C6-C7-C8-C9 -157°; C10-C11-C12-F13 157° | 0.00 |
| 2 | F1-C2-C4-O5 -173°; C2-C4-O5-C6 -85°; C4-O5-C6-C7 179°; C6-C7-C8-C9 -159°; C10-C11-C12-F13 33° | 1.13 |
| 3 | F1-C2-C4-O5 -174°; C2-C4-O5-C6 -85°; C4-O5-C6-C7 174°; C6-C7-C8-C9 -164°; C10-C11-C12-F13 -149° | 1.14 |
| 4 | F1-C2-C4-O5 -68°; C2-C4-O5-C6 -80°; C4-O5-C6-C7 -2°; C6-C7-C8-C9 -26°; C10-C11-C12-F13 24° | 1.31 |
| 5 | F1-C2-C4-O5 60°; C2-C4-O5-C6 178°; C4-O5-C6-C7 2°; C6-C7-C8-C9 23°; C10-C11-C12-F13 -23° | 1.56 |

N[C@H](F)C(=O)NCBr:

| conformer | shape | energy above the lowest (kcal/mol) |
| --- | --- | --- |
| 1 | H9-N1-C2-F3 -61°; N1-C2-C4-O5 -49°; C2-C4-N6-C7 -174°; C4-N6-C7-Br8 89° | 0.00 |
| 2 | H9-N1-C2-F3 131°; N1-C2-C4-O5 -36°; C2-C4-N6-C7 -175°; C4-N6-C7-Br8 87° | 0.04 |
| 3 | H9-N1-C2-F3 56°; N1-C2-C4-O5 144°; C2-C4-N6-C7 176°; C4-N6-C7-Br8 -89° | 0.35 |
| 4 | H9-N1-C2-F3 -66°; N1-C2-C4-O5 -101°; C2-C4-N6-C7 -8°; C4-N6-C7-Br8 -87° | 2.94 |
| 5 | H9-N1-C2-F3 61°; N1-C2-C4-O5 108°; C2-C4-N6-C7 -8°; C4-N6-C7-Br8 -79° | 3.49 |

O=C(O)c1ccc([SiH3])[nH]1:

| conformer | shape | energy above the lowest (kcal/mol) |
| --- | --- | --- |
| 1 | O1-C2-O3-H10 0°; O1-C2-C4-C5 -180° | 0.00 |
| 2 | O1-C2-O3-H10 0°; O1-C2-C4-C5 0° | 1.20 |
| 3 | O1-C2-O3-H10 -180°; O1-C2-C4-C5 -180° | 4.35 |